**Reaction enthalpies from bond strengths, computed (gas phase, 298.15 K, bond dissociation enthalpies in kcal/mol, from a machine-learned potential, ±0.6 kcal/mol)**

c1ccc(Oc2cncs2)cc1 + O (water) → OOc1ccccc1 (hydroperoxybenzene) + c1cscn1
Broken: O-C in c1ccc(Oc2cncs2)cc1 81.3, O-H in O (water) 118.6
Formed: O-O in OOc1ccccc1 (hydroperoxybenzene) 22.7, C-H in c1cscn1 118.9
ΔH = 199.9 - 141.6 = 58.3 kcal/mol

O=S(=O)(CC1CC1)NCc1ccccc1 + C (methane) → CNS(=O)(=O)CC1CC1 + Cc1ccccc1 (toluene)
Broken: N-C in O=S(=O)(CC1CC1)NCc1ccccc1 77.1, C-H in C (methane) 104.7
Formed: N-C in CNS(=O)(=O)CC1CC1 87.3, C-H in Cc1ccccc1 (toluene) 89.5
ΔH = 181.8 - 176.8 = 5.0 kcal/mol

Cc1ccc(C2CCC2C#N)cc1 + CCl (chloromethane) → CC#N (acetonitrile) + Cc1ccc(C2CCC2Cl)cc1
Broken: C-C in Cc1ccc(C2CCC2C#N)cc1 122.6, C-Cl in CCl (chloromethane) 83.6
Formed: C-C in CC#N (acetonitrile) 122.3, C-Cl in Cc1ccc(C2CCC2Cl)cc1 87.8
ΔH = 206.2 - 210.1 = -3.9 kcal/mol

CCc1ccnnn1 + F (hydrogen fluoride) → CCF + c1cnnnc1
Broken: C-C in CCc1ccnnn1 100.2, F-H in F (hydrogen fluoride) 136.3
Formed: C-F in CCF 113.1, C-H in c1cnnnc1 107.3
ΔH = 236.5 - 220.4 = 16.1 kcal/mol